Distorted molecules, computed positions (Å) and forces (eV/Å, ±0.009). Atoms in the order of the SMILES, hydrogens last

## CP(C)[C@@H](Cl)CCS

Energy above the relaxed shape: 6.358 eV

20
positions, forces
C -2.184 -1.083 -0.689 3.572 -2.397 -4.546
P -0.676 0.181 -1.392 1.844 -7.600 1.134
C -1.541 1.541 -1.495 -6.120 7.037 -0.556
C 0.387 0.348 0.173 -9.412 -5.412 1.286
Cl -0.727 0.944 1.556 0.240 -0.019 0.041
C 1.095 -0.768 0.639 -8.113 -6.309 -13.301
C 2.003 -0.686 1.463 14.154 2.957 12.251
S 3.383 0.581 1.252 0.617 -0.498 -2.474
H -2.667 -0.600 0.065 -1.212 0.987 2.266
H -1.563 -2.054 -0.452 -1.513 1.878 0.092
H -2.886 -1.390 -1.569 1.298 0.852 1.519
H -2.337 1.390 -2.477 2.341 0.767 2.740
H -2.175 1.882 -0.574 0.531 -1.248 -1.390
H -0.981 2.512 -1.538 -0.030 -0.920 -0.971
H 0.830 1.114 0.003 6.194 9.042 -1.857
H 0.461 -1.653 0.824 -0.352 0.477 0.115
H 1.571 -1.183 -0.464 -0.820 0.813 2.306
H 2.737 -1.393 1.845 -1.009 -1.596 -1.025
H 1.857 -0.252 2.428 -1.750 0.235 1.016
H 3.927 -0.078 0.111 -0.458 0.954 1.354

## COc1ccc(/N=C/C=C\C(C)C)cc1

Energy above the relaxed shape: 0.627 eV

32
positions, forces
C 4.514 -1.703 3.901 0.731 2.254 -1.261
O 4.046 -0.565 3.123 0.202 -0.846 0.502
C 2.756 -0.618 2.646 2.129 -0.899 0.861
C 2.398 0.475 1.920 -2.609 0.177 -1.036
C 1.097 0.491 1.377 0.429 0.825 -0.252
C 0.189 -0.555 1.530 1.005 0.028 0.799
N -1.108 -0.562 1.003 0.664 -1.290 3.238
C -1.276 -0.065 -0.113 -2.799 0.051 -2.360
C -2.647 -0.103 -0.676 2.548 2.302 -2.827
C -2.974 0.430 -1.890 1.282 -0.494 0.814
C -2.024 1.056 -2.911 -1.343 -0.922 0.034
C -2.147 0.293 -4.230 0.521 -0.608 0.126
C -2.393 2.495 -3.112 -0.126 1.260 0.316
C 0.626 -1.598 2.340 -0.527 -1.735 0.286
C 1.919 -1.704 2.857 -1.096 1.829 -0.877
H 3.923 -1.807 4.756 -0.825 -0.274 1.400
H 5.542 -1.451 4.153 -0.151 0.015 0.142
H 4.527 -2.580 3.319 -0.174 -1.152 -0.768
H 3.029 1.314 1.771 0.601 0.407 0.063
H 0.762 1.383 0.855 0.150 -0.075 -0.023
H -0.476 0.273 -0.695 1.196 0.746 -1.013
H -3.359 -0.473 -0.058 -2.036 -1.187 1.708
H -3.997 0.362 -2.201 -0.490 0.074 -0.175
H -1.011 0.985 -2.582 0.655 -0.039 0.328
H -1.858 -0.771 -4.099 -0.035 0.650 -0.185
H -1.529 0.770 -4.990 0.182 -0.171 -0.004
H -3.153 0.303 -4.617 -0.491 0.062 0.041
H -1.776 2.988 -3.876 0.004 -0.159 0.286
H -2.321 3.052 -2.160 0.134 -0.132 -0.469
H -3.425 2.610 -3.439 -0.116 -0.181 -0.052
H -0.051 -2.438 2.552 0.141 0.511 -0.224
H 2.203 -2.504 3.468 0.247 -1.027 0.587